Binding of pairs of molecules, calculated (gas phase, best geometry found, against the relaxed molecules far apart, ±0.1 kcal/mol)

| pair | interaction energy (kcal/mol) |
| --- | --- |
| C/N=C/CC#N with hydrogen chloride (Cl) | -8.0 |

14
C/N=C/CC#N and Cl, interaction energy -8.0 kcal/mol
C -1.316 0.569 -1.607
N -0.620 -0.101 -0.524
C 0.500 0.356 -0.154
C 1.281 -0.314 0.945
C 1.771 0.671 1.910
N 2.151 1.476 2.646
H -2.300 0.870 -1.254
H -1.458 -0.139 -2.421
H -0.775 1.443 -1.974
H 0.946 1.239 -0.617
H 2.144 -0.827 0.516
H 0.662 -1.055 1.447
Cl -1.692 -2.641 0.855
H -1.294 -1.546 0.232